# Conformers (computed, isolated molecules, atoms numbered as in the SMILES, hydrogens last, ±0.1 kcal/mol)

## N[C@@H]1CCc2c1cnn2C(F)(F)F

| conformer | shape | relative energy (kcal/mol) |
| --- | --- | --- |
| 1 | H14-N1-C2-C3 68°; N8-N9-C10-F11 70° | 0.00 |
| 2 | H14-N1-C2-C3 -63°; N8-N9-C10-F11 -51° | 0.03 |
| 3 | H14-N1-C2-C3 -75°; N8-N9-C10-F11 48° | 0.32 |
| 4 | H14-N1-C2-C3 -66°; N8-N9-C10-F11 -52° | 1.21 |

## N[C@@H]1CN(C(F)(F)Cl)[C@@H]2C[C@H](N)N(C(F)F)[C@@H]12

| conformer | shape | relative energy (kcal/mol) |
| --- | --- | --- |
| 1 | H18-N1-C2-C3 -177°; C3-N4-C5-F6 -56°; C10-C11-N12-H27 -43°; C11-N13-C14-F15 158° | 0.00 |
| 2 | H18-N1-C2-C3 -58°; C3-N4-C5-F6 -56°; C10-C11-N12-H27 155°; C11-N13-C14-F15 54° | 1.30 |
| 3 | H18-N1-C2-C3 -69°; C3-N4-C5-F6 -56°; C10-C11-N12-H27 178°; C11-N13-C14-F15 58° | 1.41 |
| 4 | H18-N1-C2-C3 -176°; C3-N4-C5-F6 -57°; C10-C11-N12-H27 -52°; C11-N13-C14-F15 -169° | 1.50 |
| 5 | H18-N1-C2-C3 54°; C3-N4-C5-F6 -55°; C10-C11-N12-H27 -65°; C11-N13-C14-F15 -57° | 2.22 |

## N[C@@H]1CN(C(F)(F)Cl)[C@@H]2C[C@H](N)N(C(F)F)[C@H]12

| conformer | shape | relative energy (kcal/mol) |
| --- | --- | --- |
| 1 | H18-N1-C2-C3 79°; C3-N4-C5-F6 180°; C10-C11-N12-H27 -44°; C11-N13-C14-F15 -172° | 0.00 |
| 2 | H18-N1-C2-C3 65°; C3-N4-C5-F6 -57°; C10-C11-N12-H27 -168°; C11-N13-C14-F15 -173° | 0.32 |
| 3 | H18-N1-C2-C3 80°; C3-N4-C5-F6 64°; C10-C11-N12-H27 178°; C11-N13-C14-F15 52° | 0.86 |
| 4 | H18-N1-C2-C3 80°; C3-N4-C5-F6 63°; C10-C11-N12-H27 180°; C11-N13-C14-F15 -60° | 1.95 |

## N[C@@H]1CN[C@](B(O)O)(C(F)F)[C@H](B(O)OCO)C1

| conformer | shape | relative energy (kcal/mol) |
| --- | --- | --- |
| 1 | H19-N1-C2-C3 63°; N4-C5-B6-O7 -114°; C5-B6-O7-H25 4°; C5-B6-O8-H26 -176°; N4-C5-C9-F10 66°; N1 on C2 equatorial; B6 on C5 equatorial; C9 on C5 axial; B13 on C12 equatorial; hydrogen bond O14-H···O17 2.05 Å | 0.00 |
| 2 | H19-N1-C2-C3 -174°; N4-C5-B6-O7 -103°; C5-B6-O7-H25 -2°; C5-B6-O8-H26 -178°; N4-C5-C9-F10 61°; N1 on C2 equatorial; B6 on C5 equatorial; C9 on C5 axial; B13 on C12 equatorial; hydrogen bond O14-H···O17 2.04 Å | 1.76 |
| 3 | H19-N1-C2-C3 -64°; N4-C5-B6-O7 61°; C5-B6-O7-H25 178°; C5-B6-O8-H26 -174°; N4-C5-C9-F10 59°; N1 on C2 equatorial; B6 on C5 equatorial; C9 on C5 axial; B13 on C12 equatorial | 5.45 |
| 4 | H19-N1-C2-C3 -57°; N4-C5-B6-O7 -96°; C5-B6-O7-H25 4°; C5-B6-O8-H26 -177°; N4-C5-C9-F10 -66°; N1 on C2 equatorial; B6 on C5 equatorial; C9 on C5 axial; B13 on C12 equatorial | 5.76 |
| 5 | H19-N1-C2-C3 -178°; N4-C5-B6-O7 53°; C5-B6-O7-H25 -180°; C5-B6-O8-H26 -179°; N4-C5-C9-F10 62°; N1 on C2 equatorial; B6 on C5 equatorial; C9 on C5 axial; B13 on C12 equatorial | 9.60 |